Deprotonation enthalpies, computed (isolated molecules, 298.15 K, ±0.02 eV):

**O=C(O)N1CCN(C2CC2)CC1**

ion formed: atom, deprotonation enthalpy (eV)
O=C([O-])N1CCN(C2CC2)CC1: O, 14.638

**O=C(O)N1CCN(CO)CC1**

O=C([O-])N1CCN(CO)CC1: O, 14.823
O=C(O)N1CCN(C[O-])CC1: O, 15.776

**O=C(O)N1CCN(Cl)CC1**

O=C([O-])N1CCN(Cl)CC1: O, 14.667

**O=C(O)N1CCN([N+](=O)[O-])CC1**

O=C([O-])N1CCN([N+](=O)[O-])CC1: O, 14.445

**O=C(O)N1CCN(c2ccccc2)CC1**

O=C([O-])N1CCN(c2ccccc2)CC1: O, 14.610

**O=CN1CCN(C(=O)O)CC1**

O=CN1CCN(C(=O)[O-])CC1: O, 14.582